**Computed bonds broken and formed (isolated molecules, 298.15 K, bond dissociation enthalpies in kJ/mol, from a machine-learned potential, ±2 kJ/mol)**

CC(C)C(=O)CC1CC1 + [H][H] (hydrogen) -> O=CCC1CC1 + CCC (propane)
Broken: C-C in CC(C)C(=O)CC1CC1 339, H-H in [H][H] (hydrogen) 435
Formed: C-H in O=CCC1CC1 372, C-H in CCC (propane) 412
ΔH = 774 - 784 = -10 kJ/mol